Acidities of CC1CCCC(S(C)(=O)=O)O1 (calculated, gas phase, 298.15 K, ±0.5 kcal/mol)

| ion formed | atom | deprotonation enthalpy (kcal/mol) |
| --- | --- | --- |
| [CH2-]S(=O)(=O)C1CCCC(C)O1 | C | 366.0 |
| CC1CCC[C-](S(C)(=O)=O)O1 | C | 372.2 |